Computed enthalpies of homolysis of COc1cccc(NCOC(C)=O)c1 (isolated molecules, 298.15 K, ±2 kJ/mol)

| bond | radicals formed | enthalpy of homolysis (kJ/mol) |
| --- | --- | --- |
| C-H | COc1cc[c]c(NCOC(C)=O)c1 + [H] | 476.3 |
| C-H | COc1[c]ccc(NCOC(C)=O)c1 + [H] | 475.3 |
| C-H | COc1[c]c(NCOC(C)=O)ccc1 + [H] | 471.8 |
| C-H | COc1c[c]cc(NCOC(C)=O)c1 + [H] | 470.3 |
| C-N | COc1c[c]ccc1 + CC(=O)OC[NH] | 436.4 |
| C-O | COc1cccc(NC[O])c1 + C[C]=O | 426.5 |
| C-O | C[O] + CC(=O)OCNc1c[c]ccc1 | 426.2 |
| C-H | [CH2]C(=O)OCNc1cccc(OC)c1 + [H] | 412.4 |
| C-H | [CH2]Oc1cccc(NCOC(C)=O)c1 + [H] | 408.4 |
| C-H | COc1cccc(N[CH]OC(C)=O)c1 + [H] | 408.1 |
| C-C | COc1cccc(NCO[C]=O)c1 + [CH3] | 392.7 |
| N-H | COc1cccc([N]COC(C)=O)c1 + [H] | 385.8 |
| C-O | [CH2]Nc1cccc(OC)c1 + CC([O])=O | 356.8 |
| C-N | COc1cccc([NH])c1 + [CH2]OC(C)=O | 324.8 |
| C-O | [CH3] + CC(=O)OCNc1cccc([O])c1 | 269.0 |